**Conformers, computed (gas phase, atoms numbered as in the SMILES, hydrogens last, ±0.4 kJ/mol)**

**CC[C@@H](Cl)[S@](C)=O**

conformer	shape	relative energy (kJ/mol)
1	C1-C2-C3-Cl4 67°; C2-C3-S5-C6 170°	0.0
2	C1-C2-C3-Cl4 -60°; C2-C3-S5-C6 167°	1.1
3	C1-C2-C3-Cl4 160°; C2-C3-S5-C6 170°	6.6
4	C1-C2-C3-Cl4 66°; C2-C3-S5-C6 80°	12.9
5	C1-C2-C3-Cl4 175°; C2-C3-S5-C6 -67°	13.0

16
CC[C@@H](Cl)[S@](C)=O conformer 1, 0.0 kJ/mol
C -1.02 -0.08 -2.29
C 0.19 -0.23 -1.38
C -0.18 -0.17 0.09
Cl -1.17 -1.57 0.58
S 1.34 -0.17 1.10
C 0.56 0.22 2.67
O 2.07 1.06 0.68
H -1.73 -0.89 -2.14
H -1.53 0.86 -2.10
H -0.71 -0.09 -3.33
H 0.90 0.58 -1.55
H 0.71 -1.17 -1.57
H -0.74 0.73 0.34
H 1.37 0.31 3.39
H 0.05 1.17 2.56
H -0.11 -0.58 2.96

16
CC[C@@H](Cl)[S@](C)=O conformer 2, 1.1 kJ/mol
C 0.67 -2.10 0.58
C 1.28 -0.83 0.01
C 0.28 0.13 -0.61
Cl -0.63 -0.60 -1.95
S -0.91 0.69 0.66
C -1.60 2.05 -0.29
O -0.07 1.31 1.72
H 0.15 -2.67 -0.19
H -0.04 -1.88 1.37
H 1.45 -2.73 1.00
H 2.02 -1.07 -0.76
H 1.80 -0.27 0.79
H 0.78 1.02 -0.99
H -2.09 1.67 -1.18
H -2.32 2.54 0.36
H -0.79 2.74 -0.54

16
CC[C@@H](Cl)[S@](C)=O conformer 3, 6.6 kJ/mol
C 2.15 -0.09 -0.59
C 1.37 -0.32 0.70
C -0.12 -0.53 0.47
Cl -0.87 -1.34 1.87
S -0.97 1.08 0.29
C -2.56 0.43 -0.24
O -0.38 1.74 -0.90
H 1.79 0.79 -1.11
H 2.04 -0.95 -1.26
H 3.20 0.03 -0.37
H 1.51 0.51 1.40
H 1.75 -1.22 1.20
H -0.32 -1.13 -0.41
H -3.00 -0.17 0.54
H -3.18 1.30 -0.44
H -2.41 -0.13 -1.16

16
CC[C@@H](Cl)[S@](C)=O conformer 4, 12.9 kJ/mol
C 0.86 -2.05 -0.51
C 0.33 -0.64 -0.71
C 0.73 0.31 0.40
Cl 2.49 0.56 0.42
S -0.04 1.97 0.20
C -1.64 1.51 0.88
O -0.24 2.18 -1.25
H 1.95 -2.06 -0.47
H 0.49 -2.48 0.42
H 0.55 -2.69 -1.33
H -0.76 -0.66 -0.77
H 0.67 -0.21 -1.66
H 0.46 -0.06 1.39
H -2.27 2.38 0.76
H -2.06 0.67 0.32
H -1.53 1.27 1.93

**C1C[C@@H]2CC[C@@H]3CC[C@@H]3C[C@H]2C1**

conformer	shape	relative energy (kJ/mol)
1	differs in other angles	0.0
2	differs in other angles	4.0
3	differs in other angles	5.8
4	differs in other angles	20.2

**C1C[C@@H]2CC[C@@H]3CC[C@H]3C[C@@H]2C1**

conformer	shape	relative energy (kJ/mol)
1	differs in other angles	0.0
2	differs in other angles	3.3
3	differs in other angles	7.2

**C1C[C@@H]2CC[C@H]3CC[C@@H]3C[C@H]2C1**

conformer	shape	relative energy (kJ/mol)
1	differs in other angles	0.0
2	differs in other angles	4.8
3	differs in other angles	24.6